Isomers, computed (gas phase, 298.15 K)

**C9H6ClNS (±2 kJ/mol)**

{"isomer": "Clc1nc(-c2ccccc2)cs1", "enthalpy_above_the_lowest_of_these_kj_per_mol": 9}
{"isomer": "Clc1csc(-c2ccccc2)n1", "enthalpy_above_the_lowest_of_these_kj_per_mol": 0}

**C13H12BrN3O2S (±1.3 kJ/mol)**

{"isomer": "CC(=O)c1c(S)c(/C=C\\c2ccon2)cc(Br)c1NN", "enthalpy_above_the_lowest_of_these_kj_per_mol": 5}
{"isomer": "CC(=O)c1c(S)c(/C=C/c2ccon2)cc(Br)c1NN", "enthalpy_above_the_lowest_of_these_kj_per_mol": 0}

**C13H13NO3Si (±3 kJ/mol)**

{"isomer": "O=[N+]([O-])c1ccc(CO[SiH2]c2ccccc2)cc1", "enthalpy_above_the_lowest_of_these_kj_per_mol": 29}
{"isomer": "O=[N+]([O-])c1ccc(C[SiH2]Oc2ccccc2)cc1", "enthalpy_above_the_lowest_of_these_kj_per_mol": 0}

**C12H11N (±1 kJ/mol)**

{"isomer": "C/C=C\\C=C/c1ccc(C#N)cc1", "enthalpy_above_the_lowest_of_these_kj_per_mol": 16}
{"isomer": "C/C=C/C=C\\c1ccc(C#N)cc1", "enthalpy_above_the_lowest_of_these_kj_per_mol": 10}
{"isomer": "C/C=C\\C=C\\c1ccc(C#N)cc1", "enthalpy_above_the_lowest_of_these_kj_per_mol": 5}
{"isomer": "C/C=C/C=C/c1ccc(C#N)cc1", "enthalpy_above_the_lowest_of_these_kj_per_mol": 0}

**C5H9BO5 (±2 kJ/mol)**

{"isomer": "O=C(O)[C@@H](CB(O)O)[C@@H]1CO1", "enthalpy_above_the_lowest_of_these_kj_per_mol": 133}
{"isomer": "CC(=O)COC(=O)CB(O)O", "enthalpy_above_the_lowest_of_these_kj_per_mol": 31}
{"isomer": "CC(=O)C[C@@H](B(O)O)C(=O)O", "enthalpy_above_the_lowest_of_these_kj_per_mol": 0}

**C14H17N7OS2 (±1.4 kJ/mol)**

{"isomer": "CN[C@@H]1SCCc2cc3c(c(C(=O)c4nncs4)c21)N[C@@H](NN)N3", "enthalpy_above_the_lowest_of_these_kj_per_mol": 1}
{"isomer": "CN[C@@H]1SCCc2cc3c(c(C(=O)c4nncs4)c21)N[C@H](NN)N3", "enthalpy_above_the_lowest_of_these_kj_per_mol": 0}